Calculated electron affinities of radicals (isolated molecules, 298.15 K, ±2 kJ/mol)

radical: anion | electron affinity (kJ/mol)
[NH]CC1CCN(c2ccccc2)CC1: [NH-]CC1CCN(c2ccccc2)CC1 | 89.3
CC(C)(C)C1CC(=O)N(C[NH])C1: CC(C)(C)C1CC(=O)N(C[NH-])C1 | 134.6
CC(=O)OC1CCC[C](C#N)C1: CC(=O)OC1CCC[C-](C#N)C1 | 148.5
O=C[C](O)C1CCCNCS1: O=C[C-](O)C1CCCNCS1 | 160.2
CC(C)(C)C1[CH]C(=O)N(CN)C1: CC(C)(C)C1[CH-]C(=O)N(CN)C1 | 164.4
[CH2]C(=O)OC1CCCC(C#N)C1: [CH2-]C(=O)OC1CCCC(C#N)C1 | 206.4
[O]C(C=O)C1CCCNCS1: O=CC([O-])C1CCCNCS1 | 266.9
[O]P(=O)(O)OC(=O)CCF: O=C(CCF)OP(=O)([O-])O | 472.3